## Conformers of CC(=O)CC[C@@H](Br)C#N (computed, gas phase, atoms numbered as in the SMILES, hydrogens last, ±0.1 kcal/mol)

| conformer | shape | ΔE (kcal/mol) |
| --- | --- | --- |
| 1 | C1-C2-C4-C5 176°; C2-C4-C5-C6 -65°; C4-C5-C6-Br7 -177° | 0.00 |
| 2 | C1-C2-C4-C5 -180°; C2-C4-C5-C6 -66°; C4-C5-C6-Br7 -179° | 0.02 |
| 3 | C1-C2-C4-C5 -179°; C2-C4-C5-C6 64°; C4-C5-C6-Br7 60° | 0.27 |
| 4 | C1-C2-C4-C5 180°; C2-C4-C5-C6 179°; C4-C5-C6-Br7 -66° | 0.96 |
| 5 | C1-C2-C4-C5 -178°; C2-C4-C5-C6 -178°; C4-C5-C6-Br7 178° | 1.62 |